Computed vibrations of CCOC(=O)c1c(C=O)cccc1NO, C10H11NO4 (gas phase, harmonic)

Vibrational wavenumbers, cm⁻¹: 28, 63, 71, 84, 102, 137, 165, 193, 209, 250, 269, 302, 324, 330, 348, 373, 400, 419, 482, 551, 554, 643, 710, 717, 759, 801, 811, 820, 856, 872, 899, 926, 978, 1004, 1012, 1055, 1070, 1102, 1143, 1156, 1187, 1188, 1269, 1295, 1304, 1319, 1344, 1399, 1403, 1421, 1436, 1457, 1496, 1501, 1507, 1517, 1528, 1628, 1640, 1750, 1755, 2996, 3054, 3071, 3116, 3136, 3145, 3194, 3218, 3238, 3541, 3821
Zero-point energy: 127.0 kcal/mol
Entropy at 298.15 K (vibrations below 60 cm^-1 counted as 60): 504.1 J/(mol K)
Rotational constants (GHz): 0.777, 0.490, 0.314